Reaction thermochemistry (computed, isolated molecules, 298.15 K, machine-learned potential, ±3 kJ/mol):

| reaction | ΔH (kJ/mol) | ΔG (kJ/mol) |
| --- | --- | --- |
| COc1ccc(C=CN(C)C)cc1 + Cl (hydrogen chloride) ⇌ COc1ccc(C(Cl)CN(C)C)cc1 | -28 | 18 |
| COc1ccc(C=CN(C)C)cc1 + O (water) ⇌ COc1ccc(CC(O)N(C)C)cc1 | -32 | 16 |
| O=CC1C=CCC1 + [H][H] (hydrogen) ⇌ O=CC1CCCC1 (formylcyclopentane) | -116 | -78 |
| O=CC1C=CCC1 + C#N (hydrogen cyanide) ⇌ N#CC(O)C1C=CCC1 | -65 | -16 |
| C=CCC(=O)c1cccc(N(C)C)c1 + C#N (hydrogen cyanide) ⇌ C=CCC(O)(C#N)c1cccc(N(C)C)c1 | -39 | 9 |
| C=CCC(=O)c1cccc(N(C)C)c1 + O (water) ⇌ CC(O)CC(=O)c1cccc(N(C)C)c1 | -64 | -13 |
| Oc1cccnc1F + ClCl (chlorine) ⇌ Oc1ccc(Cl)nc1F + Cl (hydrogen chloride) | -121 | -119 |
| Oc1cccnc1F + O[N+](=O)[O-] (nitric acid) ⇌ O=[N+]([O-])c1cnc(F)c(O)c1 + O (water) | -113 | -108 |